Bonds broken and formed, computed (gas phase, 298.15 K, bond dissociation enthalpies in kJ/mol, from a machine-learned potential, ±2 kJ/mol):

C#CCCC(=N)NC(C)=O + N -> C#CCN + CC(=N)NC(C)=O; broken C-C in C#CCCC(=N)NC(C)=O 299, N-H in N 449; formed C-N in C#CCN 309, C-H in CC(=N)NC(C)=O 395; ΔH 748 - 704 = 44 kJ/mol